Computed tautomeric equilibria (gas phase, 298.15 K, ±1.5 kJ/mol)

{"tautomer_a": "uracil (O=c1cc[nH]c(=O)[nH]1)", "tautomer_b": "O=c1ccnc(O)[nH]1", "delta_h_a_to_b_kj_per_mol": 42.8, "delta_g_a_to_b_kj_per_mol": 43.7, "b_at_equilibrium": "<1"}
{"tautomer_a": "uracil (O=c1cc[nH]c(=O)[nH]1)", "tautomer_b": "O=C1CC=NC(O)=N1", "delta_h_a_to_b_kj_per_mol": 132.7, "delta_g_a_to_b_kj_per_mol": 130.3, "b_at_equilibrium": "<1"}
{"tautomer_a": "uracil (O=c1cc[nH]c(=O)[nH]1)", "tautomer_b": "O=C1CC=NC(=O)N1", "delta_h_a_to_b_kj_per_mol": 67.0, "delta_g_a_to_b_kj_per_mol": 63.6, "b_at_equilibrium": "<1"}
{"tautomer_a": "uracil (O=c1cc[nH]c(=O)[nH]1)", "tautomer_b": "O=C1N=CCC(O)=N1", "delta_h_a_to_b_kj_per_mol": 132.0, "delta_g_a_to_b_kj_per_mol": 129.8, "b_at_equilibrium": "<1"}